**Calculated heats of reaction (gas phase, 298.15 K, ±3 kJ/mol)**

reaction: type | ΔH (kJ/mol)
CSc1cccc(C=CCCO)c1 -> CSc1cccc(C=CCC=O)c1 + hydrogen ([H][H]): loss of hydrogen from the alcohol | 76
CSc1cccc(C=CCCO)c1 + nitric acid (O[N+](=O)[O-]) -> CSc1cc(C=CCCO)ccc1[N+](=O)[O-] + water (O): nitration of the aromatic ring with nitric acid | -104
CSc1cccc(C=CCCO)c1 + bromine (BrBr) -> CSc1cccc(C(Br)C(Br)CCO)c1: addition of bromine to the C=C bond | -99
CSc1cccc(C=CCCO)c1 + hydrogen chloride (Cl) -> CSc1cccc(CC(Cl)CCO)c1: addition of hydrogen chloride to the C=C bond | -56
O=Cc1nc(S)cc(-c2ccccc2)n1 + methane (C) -> formaldehyde (C=O) + Cc1nc(S)cc(-c2ccccc2)n1: exchange of groups with methane | 23
O=Cc1nc(S)cc(-c2ccccc2)n1 + hydroxylamine (NO) -> ON=Cc1nc(S)cc(-c2ccccc2)n1 + water (O): oxime formation | -67
O=Cc1nc(S)cc(-c2ccccc2)n1 + water (O) -> OC(O)c1nc(S)cc(-c2ccccc2)n1: hydration of the carbonyl group | -39
O=Cc1nc(S)cc(-c2ccccc2)n1 + nitric acid (O[N+](=O)[O-]) -> O=Cc1nc(S)cc(-c2ccc([N+](=O)[O-])cc2)n1 + water (O): nitration of the aromatic ring with nitric acid | -122
CC(=O)NCC(=O)N(C)COC(C)=O + water (O) -> acetic acid (CC(=O)O) + CC(=O)OCN(C)C(=O)CN: hydrolysis of the C(=O)-N bond | 27
CC(=O)NCC(=O)N(C)COC(C)=O + chlorine (ClCl) -> CC(=O)OCN(C)C(=O)CNC(=O)CCl + hydrogen chloride (Cl): chlorination of a saturated carbon | -112
CC(=O)NCC(=O)N(C)COC(C)=O + water (O) -> CC(=O)NCC(=O)N(C)CO + acetic acid (CC(=O)O): hydrolysis of the C(=O)-O bond | 1
CC(=O)NCC(=O)N(C)COC(C)=O + water (O) -> CC(=O)NCC(=O)O + CNCOC(C)=O: hydrolysis of the C(=O)-N bond | 15
C#CCC(=O)N(C)CN + hydrogen ([H][H]) -> C=CCC(=O)N(C)CN: hydrogenation of the C#C bond to C=C | -169
C#CCC(=O)N(C)CN + methane (C) -> ethylacetylene (C#CCC) + CN(C=O)CN: exchange of groups with methane | 22
C#CCC(=O)N(C)CN + chlorine (ClCl) -> C#CCC(=O)N(C)C(N)Cl + hydrogen chloride (Cl): chlorination of a saturated carbon | -136
C#CCC(=O)N(C)CN + methane (C) -> propyne (C#CC) + CC(=O)N(C)CN: exchange of groups with methane | 3